# Acidities, computed (isolated molecules, 298.15 K, ±0.5 kcal/mol)

## CC(N)S(C)(=O)=O

| ion formed | atom | deprotonation enthalpy (kcal/mol) |
| --- | --- | --- |
| [CH2-]S(=O)(=O)C(C)N | C | 362.8 |
| C[C-](N)S(C)(=O)=O | C | 373.2 |

## CC(=O)Nc1cccc(C=CCC(C)C)c1

| ion formed | atom | deprotonation enthalpy (kcal/mol) |
| --- | --- | --- |
| CC(=O)[N-]c1cccc(C=CCC(C)C)c1 | N | 347.4 |
| [CH2-]C(=O)Nc1cccc(C=CCC(C)C)c1 | C | 367.0 |